# Computed electron affinities of radicals (gas phase, 298.15 K, from a machine-learned potential, ±1.9 kJ/mol)

radical: anion, electron affinity (kJ/mol)
- [C]#CCC=S: [C-]#CCC=S, 319.8
- [N-]=[N+]=N[CH]C(=O)CS: [N-]=[N+]=N[CH-]C(=O)CS, 212.4
- [N-]=[N+]=NCC(=O)[CH]S: [N-]=[N+]=NCC(=O)[CH-]S, 205.3
- [N-]=[N+]=NCC(=O)C[S]: [N-]=[N+]=NCC(=O)C[S-], 276.0
- CC([O])C(O)C1CCC1: CC([O-])C(O)C1CCC1, 246.1
- CC(O)C([O])C1CCC1: CC(O)C([O-])C1CCC1, 251.5
- CSC=CC[NH]: CSC=CC[NH-], 95.2
- [O]C(=O)CC(O)Cl: O=C([O-])CC(O)Cl, 416.9
- NCCC([O])CBr: NCCC([O-])CBr, 247.8
- O=C1[CH]C(O)CN1CO: O=C1[CH-]C(O)CN1CO, 220.6
- [O]C1CC(=O)N(CO)C1: O=C1CC([O-])CN1CO, 251.0
- [O]CN1CC(O)CC1=O: O=C1CC(O)CN1C[O-], 290.5
- CN(CF)C(=O)[CH]C=O: CN(CF)C(=O)[CH-]C=O, 278.7